Bond dissociation enthalpies of C=Cc1cccc2cc(SC)[nH]c12 (computed, isolated molecules, 298.15 K, from a machine-learned potential, ±0.02 eV)

bond  radicals formed                                    bond dissociation enthalpy (eV)
C-H   C=Cc1cccc2[c]c(SC)[nH]c12 + hydrogen atom ([H])    5.214
C-C   vinyl radical ([CH]=C) + CSc1cc2ccc[c]c2[nH]1      5.082
C-H   C=Cc1cc[c]c2cc(SC)[nH]c12 + hydrogen atom ([H])    4.918
C-H   C=Cc1c[c]cc2cc(SC)[nH]c12 + hydrogen atom ([H])    4.906
C-H   C=Cc1[c]ccc2cc(SC)[nH]c12 + hydrogen atom ([H])    4.906
C-H   [CH]=Cc1cccc2cc(SC)[nH]c12 + hydrogen atom ([H])   4.727
C-H   C=[C]c1cccc2cc(SC)[nH]c12 + hydrogen atom ([H])    4.429
C-H   [CH2]Sc1cc2cccc(C=C)c2[nH]1 + hydrogen atom ([H])  4.132
C-S   C=Cc1cccc2c[c][nH]c12 + C[S]                       4.047
N-H   C=Cc1cccc2c1[N]C(SC)=C2 + hydrogen atom ([H])      3.882
C-S   C=Cc1cccc2cc([S])[nH]c12 + methyl radical ([CH3])  2.562